## Conformers of CN([C@@H]1CCCc2cncnc21)[C@@H]1NCC[C@H]2CCCN[C@H]21 (calculated, isolated molecules, atoms numbered as in the SMILES, hydrogens last, machine-learned potential, ±0.1 kcal/mol)

{"conformer": "1", "shape": "C1-N2-C3-C4 -134°; C1-N2-C13-N14 -178°", "energy_above_the_lowest_kcal_per_mol": 0.00}
{"conformer": "2", "shape": "C1-N2-C3-C4 81°; C1-N2-C13-N14 -67°; hydrogen bond N21-H···N11 2.20 Å", "energy_above_the_lowest_kcal_per_mol": 1.60}
{"conformer": "3", "shape": "C1-N2-C3-C4 -158°; C1-N2-C13-N14 -103°; hydrogen bond N14-H···N11 2.26 Å", "energy_above_the_lowest_kcal_per_mol": 2.45}
{"conformer": "4", "shape": "C1-N2-C3-C4 43°; C1-N2-C13-N14 -78°", "energy_above_the_lowest_kcal_per_mol": 3.46}
{"conformer": "5", "shape": "C1-N2-C3-C4 -61°; C1-N2-C13-N14 -81°", "energy_above_the_lowest_kcal_per_mol": 4.27}